**Calculated proton affinities of [N-]=[N+]=NC=Cc1ccc(N)cc1 (isolated molecules, 298.15 K, ±2 kJ/mol)**

| ion formed | atom | proton affinity (kJ/mol) |
| --- | --- | --- |
| [N-]=[N+]=NC=Cc1ccc([NH3+])cc1 | N | 887.6 |